Calculated positions (Å), a relaxed molecule. Atoms in the order of the SMILES, hydrogens last

C/C=C(/C1CC1)N(C)C

atom x y z
C1 -1.10 -0.08 -2.50
C2 -0.76 -0.78 -1.22
C3 -0.10 -0.22 -0.20
C4 0.16 -0.94 1.08
C5 -0.80 -0.82 2.24
C6 -0.65 -2.12 1.51
N7 0.42 1.10 -0.32
C8 1.63 1.15 -1.12
C9 0.58 1.84 0.92
H10 -2.11 -0.32 -2.82
H11 -0.43 -0.37 -3.31
H12 -1.02 1.00 -2.37
H13 -1.05 -1.82 -1.13
H14 1.21 -0.96 1.37
H15 -1.71 -0.26 2.06
H16 -0.39 -0.74 3.23
H17 -0.13 -2.93 2.00
H18 -1.47 -2.43 0.87
H19 2.48 0.67 -0.62
H20 1.90 2.19 -1.31
H21 1.47 0.66 -2.08
H22 1.37 1.44 1.57
H23 -0.36 1.84 1.47
H24 0.83 2.87 0.67

C2=C3 Z: C1 and N7 on the same side